**Electron affinities of radicals (computed, gas phase, 298.15 K, ±0.5 kcal/mol)**

radical: anion | electron affinity (kcal/mol)
C=CC(C)[N]C=CCO: C=CC(C)[N-]C=CCO | 40.0
CN(CS)C(=O)[CH]Cl: CN(CS)C(=O)[CH-]Cl | 48.4
C=CC(C)NC=CC[O]: C=CC(C)NC=CC[O-] | 51.2
[CH2]C(=O)C1CCN=N1: [CH2-]C(=O)C1CCN=N1 | 51.5
CC(=O)[C]1CCN=N1: CC(=O)[C-]1CCN=N1 | 52.0
[S]C=Cc1ccccn1: [S-]C=Cc1ccccn1 | 57.7
CN(C[S])C(=O)CCl: CN(C[S-])C(=O)CCl | 64.6